**Computed reaction thermochemistry (isolated molecules, 298.15 K, from a machine-learned potential, ±0.6 kcal/mol)**

reaction	type	ΔH (kcal/mol)	ΔG (kcal/mol)	log10 K
CC(=O)OC1=NNCC1 + ClCl (chlorine) ⇌ CC(=O)OC1=NNC(Cl)C1 + Cl (hydrogen chloride)	chlorination of a saturated carbon	-33.4	-32.7	24.0
CC(=O)OC1=NNCC1 + O (water) ⇌ CC(=O)O (acetic acid) + OC1=NNCC1	hydrolysis of the C(=O)-O bond	-5.0	-6.0	4.4
CC(=O)OC1=NNCC1 + ClCl (chlorine) ⇌ CC(=O)OC1=NNCC1Cl + Cl (hydrogen chloride)	chlorination of a saturated carbon	-28.2	-27.5	20.2
CC(=O)OC1=NNCC1 + C (methane) ⇌ CC (ethane) + O=COC1=NNCC1	exchange of groups with methane	10.8	10.3	-7.6
CC(C)(C)C1=NNCC1 + [H][H] (hydrogen) ⇌ CC(C)(C)C1CCNN1	hydrogenation of the C=N bond	-8.4	0.5	-0.4
CC(C)(C)C1=NNCC1 + C (methane) ⇌ CC(C)C (isobutane) + CC1=NNCC1	exchange of groups with methane	4.1	2.1	-1.6
CC(C)(C)C1=NNCC1 + ClCl (chlorine) ⇌ CC(C)(C)C1=NNCC1Cl + Cl (hydrogen chloride)	chlorination of a saturated carbon	-28.5	-27.7	20.3
CC(C)(C)C1=NNCC1 + ClCl (chlorine) ⇌ CC(C)(CCl)C1=NNCC1 + Cl (hydrogen chloride)	chlorination of a saturated carbon	-28.8	-28.2	20.7